Conformers (calculated, gas phase, atoms numbered as in the SMILES, hydrogens last, ±0.004 eV):

C=Cc1cc(OC(C)=O)ccn1

| conformer | shape | energy above the lowest (eV) |
| --- | --- | --- |
| 1 | C1-C2-C3-C4 179°; C4-C5-O6-C7 -132°; C5-O6-C7-C8 -178° | 0.000 |
| 2 | C1-C2-C3-C4 180°; C4-C5-O6-C7 -52°; C5-O6-C7-C8 179° | 0.001 |
| 3 | C1-C2-C3-C4 -14°; C4-C5-O6-C7 48°; C5-O6-C7-C8 -178° | 0.024 |
| 4 | C1-C2-C3-C4 1°; C4-C5-O6-C7 -134°; C5-O6-C7-C8 -178° | 0.027 |

C=Cc1cc(S(C)(=O)=O)ccn1

| conformer | shape | energy above the lowest (eV) |
| --- | --- | --- |
| 1 | C1-C2-C3-C4 179°; C4-C5-S6-C7 -90° | 0.000 |
| 2 | C1-C2-C3-C4 -6°; C4-C5-S6-C7 -93° | 0.024 |

C=Cc1cc(S)ccn1

| conformer | shape | energy above the lowest (eV) |
| --- | --- | --- |
| 1 | C1-C2-C3-C4 180°; C4-C5-S6-H14 -179° | 0.000 |
| 2 | C1-C2-C3-C4 180°; C4-C5-S6-H14 0° | 0.000 |
| 3 | C1-C2-C3-C4 8°; C4-C5-S6-H14 179° | 0.033 |
| 4 | C1-C2-C3-C4 -13°; C4-C5-S6-H14 2° | 0.034 |

C=Cc1cc(SC)ccn1

| conformer | shape | energy above the lowest (eV) |
| --- | --- | --- |
| 1 | C1-C2-C3-C4 179°; C4-C5-S6-C7 -179° | 0.000 |
| 2 | C1-C2-C3-C4 180°; C4-C5-S6-C7 2° | 0.002 |
| 3 | C1-C2-C3-C4 -8°; C4-C5-S6-C7 1° | 0.031 |
| 4 | C1-C2-C3-C4 13°; C4-C5-S6-C7 179° | 0.038 |